Geometry (computed, isolated molecules, Å, at the energy minimum)

31
C10H20O
H -0.544 1.977 1.462
C 1.103 -0.100 2.306
C -1.032 1.086 1.850
H -0.724 -1.615 -2.348
C -0.991 -1.390 2.055
H 0.422 -0.062 -3.901
H -1.487 0.904 -0.810
O 0.920 1.825 -0.419
H -1.140 1.188 2.931
C 0.040 -0.365 0.020
H -0.410 -2.305 1.924
H -2.043 -0.721 -0.447
H -1.205 -1.276 3.119
C 0.214 0.247 -2.876
C -0.218 -0.173 1.539
C -0.951 -0.545 -2.298
H 1.746 -0.951 2.071
H -1.942 -1.515 1.539
H 1.645 0.818 2.080
H 1.785 -0.977 -2.054
H 0.908 -0.117 3.379
H 1.625 2.316 -0.846
H -2.034 1.027 1.424
H 0.343 -1.415 -0.098
H -1.851 -0.383 -2.893
H 2.288 0.668 -2.400
C -1.204 -0.149 -0.846
C 1.212 0.432 -0.555
H -0.053 1.306 -2.906
C 1.458 0.066 -2.016
H 2.116 0.200 0.014

Structure: CC(C)(C)[C@H]1CCCC[C@H]1O

31
C10H20S
H -0.549 0.084 1.363
C 1.840 1.396 0.928
H -1.175 -2.480 -0.863
H 1.022 1.097 -1.032
H 2.617 -1.940 1.254
H 3.595 0.352 1.612
C -2.618 0.541 -0.149
H 1.462 1.567 1.939
C -1.880 -1.775 -0.425
C -1.420 -0.318 -0.570
C 1.981 -1.054 1.286
H 2.386 2.295 0.637
H -2.834 -1.900 -0.938
H -2.465 1.601 -0.327
C 0.795 -1.239 0.349
H -1.965 -0.354 -2.655
H -3.497 0.241 -0.721
C -1.109 -0.063 -2.045
H 0.707 3.575 -0.038
S -0.346 2.751 0.026
H -2.029 -2.043 0.623
H -0.908 0.991 -2.237
C 0.648 1.213 -0.013
H 0.259 -2.139 0.642
C 2.767 0.191 0.920
H 1.166 -1.409 -0.668
H 1.616 -0.960 2.313
C -0.176 -0.044 0.338
H 3.202 0.069 -0.077
H -2.842 0.399 0.909
H -0.251 -0.648 -2.380

Structure: CC(C)(C)[C@H]1CCCC[C@@H]1S

36
C11H22O2S
O -0.912 -2.629 0.335
H 1.199 1.544 -1.672
H -3.748 -0.586 0.490
H 2.882 -1.933 1.213
S -1.567 -1.398 -0.016
C -0.687 -0.043 0.787
H 1.981 -0.724 2.122
H -1.042 1.841 1.683
H 1.672 -0.915 -2.178
H -2.521 1.286 -0.928
C -1.935 1.924 -0.264
H -0.428 -0.482 1.752
H 0.847 -2.134 -1.201
C 1.947 -1.372 1.243
C 0.276 1.179 -1.223
C 0.608 0.439 0.079
O -1.801 -1.101 -1.402
C 1.804 -0.547 -0.037
H 3.217 0.949 0.679
H -3.599 -2.362 0.407
C 3.081 0.291 -0.181
H -0.903 2.846 -1.920
H 3.947 -0.369 -0.240
H -2.550 2.793 -0.021
C -3.150 -1.444 0.781
H -0.144 3.102 -0.358
H 3.073 0.903 -1.082
C -0.660 2.359 -0.975
H -0.182 0.493 -1.933
H 1.134 -2.085 1.358
H 2.604 -2.107 -1.278
C -1.598 1.173 1.019
H 0.961 1.204 0.787
C 1.712 -1.479 -1.246
H -2.499 0.890 1.561
H -3.023 -1.504 1.858

Structure: CC(C)(C)[C@H]1CCCC[C@H]1S(C)(=O)=O

32
C10H19NO2
H -1.784 -1.926 2.083
C 1.291 2.518 -0.696
H -2.663 -2.414 -0.141
H 1.886 -0.892 -0.314
C -0.165 2.336 -1.101
H 0.272 -2.726 -0.934
C -0.843 1.256 -0.262
O 2.277 -0.731 1.951
C -0.860 -1.292 0.248
O 1.197 1.143 1.999
H -1.989 -1.648 -1.581
H -1.795 -0.178 1.874
H -0.863 1.569 0.782
C 1.374 0.031 -0.061
C 2.045 1.197 -0.790
H -0.704 3.278 -1.000
N 1.632 0.161 1.416
H -1.876 1.141 -0.588
H 3.071 1.299 -0.432
C -0.022 -2.565 0.106
H 2.105 0.893 -1.838
H 0.877 -2.536 0.721
H -0.215 2.053 -2.158
C -2.171 -1.515 -0.513
H -0.091 -0.316 -1.472
H -0.609 -3.427 0.422
H 1.342 2.902 0.322
H 1.779 3.248 -1.344
H -0.314 -1.008 2.356
C -1.198 -1.077 1.726
C -0.121 -0.088 -0.397
H -2.866 -0.686 -0.385

Structure: CC(C)(C)[C@H]1CCCC[C@H]1[N+](=O)[O-]

32
C10H19NO2
H -1.060 -2.629 0.346
C 0.779 1.358 0.354
O -2.709 -0.928 -0.743
H -0.663 2.953 0.321
C 0.417 -1.116 0.967
H 0.310 -0.186 2.936
C -0.663 -2.169 1.247
H 1.707 1.099 -0.165
H 1.044 1.557 1.389
C -1.207 1.255 -1.769
H 1.284 -1.653 2.864
N -1.648 -1.081 -1.327
O -1.379 -2.029 -2.052
C 0.206 2.630 -0.260
C 1.508 -1.753 0.104
H 1.105 -2.167 -0.820
H -0.661 3.302 -2.125
H 0.229 -0.356 -1.766
H -0.229 -2.971 1.845
H 0.665 2.166 -2.309
C 1.023 -0.743 2.325
H -2.110 1.509 -1.211
H 1.930 -0.149 2.226
H -1.502 1.048 -2.799
H -1.086 0.428 0.866
C -0.214 2.403 -1.702
H 1.971 -2.573 0.654
H 2.296 -1.042 -0.147
C -0.608 -0.010 -1.162
H -1.494 -1.742 1.809
H 0.945 3.429 -0.197
C -0.185 0.160 0.302

Structure: CC(C)(C)[C@H]1CCCC[C@@H]1[N+](=O)[O-]

27
C9H17Br
H -0.540 1.260 1.474
H 1.693 -2.296 2.031
H -1.641 2.103 -0.573
H 1.151 2.046 -1.796
C 0.067 1.913 -1.860
H -0.301 2.643 -2.582
H 2.054 -1.686 0.425
H -0.626 -2.097 3.016
C 1.483 -1.487 1.331
H -0.300 3.142 -0.121
C 0.231 -0.528 -1.343
H 1.318 -0.508 -1.268
C -0.080 1.089 0.501
H -1.857 -1.145 2.185
C -0.243 0.503 -2.353
H -1.321 0.387 -2.490
H -0.320 -2.370 0.630
H 1.855 -0.564 1.777
H 1.001 1.189 0.639
C -0.404 -0.337 0.031
H -0.456 -0.352 2.910
C -0.552 2.146 -0.490
C -0.016 -1.413 1.059
H -1.489 -0.402 -0.110
C -0.785 -1.237 2.365
H 0.228 0.314 -3.317
Br -0.152 -2.313 -2.072

Structure: CC(C)[C@H]1CCCC[C@@H]1Br